# Calculated bond dissociation enthalpies (isolated molecules, 298.15 K, some bonds left out, ±0.5 kcal/mol)

## Cc1nccc(P(C)C)c1C(O)C1CCC1

| bond | radicals formed | bond dissociation enthalpy (kcal/mol) |
| --- | --- | --- |
| C-C | Cc1nccc(P(C)C)c1[CH]O + [CH]1CCC1 | 71.9 |
| C-P | C[P]c1ccnc(C)c1C(O)C1CCC1 + methyl radical ([CH3]) | 72.2 |
| C-P | Cc1ncc[c]c1C(O)C1CCC1 + C[P]C | 83.0 |
| C-H | Cc1nccc(P(C)C)c1[C](O)C1CCC1 + hydrogen atom ([H]) | 84.6 |
| C-O | Cc1nccc(P(C)C)c1[CH]C1CCC1 + hydroxyl radical ([OH]) | 85.3 |
| C-H | [CH2]c1nccc(P(C)C)c1C(O)C1CCC1 + hydrogen atom ([H]) | 91.8 |
| C-C | Cc1[c]c(P(C)C)ccn1 + O[CH]C1CCC1 | 95.1 |
| C-H | Cc1nccc(P(C)C)c1C(O)[C]1CCC1 + hydrogen atom ([H]) | 96.8 |
| C-H | [CH2]P(C)c1ccnc(C)c1C(O)C1CCC1 + hydrogen atom ([H]) | 97.4 |
| C-C | methyl radical ([CH3]) + CP(C)c1ccn[c]c1C(O)C1CCC1 | 97.4 |
| C-H | Cc1nccc(P(C)C)c1C(O)C1[CH]CC1 + hydrogen atom ([H]) | 99.8 |
| C-H | Cc1nccc(P(C)C)c1C(O)C1C[CH]C1 + hydrogen atom ([H]) | 99.8 |
| C-H | Cc1n[c]cc(P(C)C)c1C(O)C1CCC1 + hydrogen atom ([H]) | 106.8 |
| C-H | Cc1nc[c]c(P(C)C)c1C(O)C1CCC1 + hydrogen atom ([H]) | 111.1 |

## O=Cc1cccc(C(=O)NCC(=O)O)c1

| bond | radicals formed | bond dissociation enthalpy (kcal/mol) |
| --- | --- | --- |
| C-H | O=Cc1cccc(C(=O)N[CH]C(=O)O)c1 + hydrogen atom ([H]) | 84.0 |
| C-C | [CH2]NC(=O)c1cccc(C=O)c1 + O=[C]O | 85.7 |
| C-N | [NH]C(=O)c1cccc(C=O)c1 + [CH2]C(=O)O | 91.1 |
| C-H | O=[C]c1cccc(C(=O)NCC(=O)O)c1 + hydrogen atom ([H]) | 91.2 |
| C-N | O=[C]c1cccc(C=O)c1 + [NH]CC(=O)O | 97.4 |
| C-C | formyl radical ([CH]=O) + O=C(O)CNC(=O)c1c[c]ccc1 | 98.9 |
| C-C | O=Cc1c[c]ccc1 + O=[C]NCC(=O)O | 102.1 |
| N-H | O=Cc1cccc(C(=O)[N]CC(=O)O)c1 + hydrogen atom ([H]) | 109.4 |
| C-O | O=[C]CNC(=O)c1cccc(C=O)c1 + hydroxyl radical ([OH]) | 111.1 |
| C-H | O=Cc1cc[c]c(C(=O)NCC(=O)O)c1 + hydrogen atom ([H]) | 111.4 |
| O-H | [O]C(=O)CNC(=O)c1cccc(C=O)c1 + hydrogen atom ([H]) | 111.6 |
| C-H | O=Cc1[c]c(C(=O)NCC(=O)O)ccc1 + hydrogen atom ([H]) | 112.0 |
| C-H | O=Cc1c[c]cc(C(=O)NCC(=O)O)c1 + hydrogen atom ([H]) | 113.1 |
| C-H | O=Cc1[c]ccc(C(=O)NCC(=O)O)c1 + hydrogen atom ([H]) | 113.6 |

## Cc1ccc(CN)[nH]1

| bond | radicals formed | bond dissociation enthalpy (kcal/mol) |
| --- | --- | --- |
| C-N | [CH2]c1ccc(C)[nH]1 + amino radical ([NH2]) | 71.5 |
| C-H | Cc1ccc([CH]N)[nH]1 + hydrogen atom ([H]) | 82.7 |
| C-H | [CH2]c1ccc(CN)[nH]1 + hydrogen atom ([H]) | 86.5 |
| N-H | CC1=CC=C(CN)[N]1 + hydrogen atom ([H]) | 89.8 |
| N-H | Cc1ccc(C[NH])[nH]1 + hydrogen atom ([H]) | 100.3 |
| C-C | Cc1cc[c][nH]1 + [CH2]N | 104.4 |
| C-C | methyl radical ([CH3]) + NCc1cc[c][nH]1 | 110.7 |
| C-H | Cc1c[c]c(CN)[nH]1 + hydrogen atom ([H]) | 119.1 |
| C-H | Cc1[c]cc(CN)[nH]1 + hydrogen atom ([H]) | 119.1 |

## COc1ccc(COS(C)(=O)=O)cc1

| bond | radicals formed | bond dissociation enthalpy (kcal/mol) |
| --- | --- | --- |
| C-O | methyl radical ([CH3]) + CS(=O)(=O)OCc1ccc([O])cc1 | 66.8 |
| C-O | [CH2]c1ccc(OC)cc1 + CS([O])(=O)=O | 76.8 |
| C-S | COc1ccc(CO[S](=O)=O)cc1 + methyl radical ([CH3]) | 78.8 |
| O-S | COc1ccc(C[O])cc1 + C[S](=O)=O | 83.2 |
| C-H | COc1ccc([CH]OS(C)(=O)=O)cc1 + hydrogen atom ([H]) | 90.0 |
| C-H | [CH2]Oc1ccc(COS(C)(=O)=O)cc1 + hydrogen atom ([H]) | 98.1 |
| C-O | methoxy radical (C[O]) + CS(=O)(=O)OCc1cc[c]cc1 | 102.7 |
| C-H | [CH2]S(=O)(=O)OCc1ccc(OC)cc1 + hydrogen atom ([H]) | 104.6 |
| C-C | COc1cc[c]cc1 + [CH2]OS(C)(=O)=O | 105.7 |
| C-H | COc1[c]cc(COS(C)(=O)=O)cc1 + hydrogen atom ([H]) | 112.9 |
| C-H | COc1c[c]c(COS(C)(=O)=O)cc1 + hydrogen atom ([H]) | 113.1 |

## CCCC(=O)N(C)C[N+](=O)[O-]

| bond | radicals formed | bond dissociation enthalpy (kcal/mol) |
| --- | --- | --- |
| C-N | [CH2]N(C)C(=O)CCC + O=[N+][O-] | 56.2 |
| C-C | ethyl radical ([CH2]C) + [CH2]C(=O)N(C)C[N+](=O)[O-] | 86.1 |
| C-C | [CH2]CC + CN([C]=O)C[N+](=O)[O-] | 88.2 |
| C-C | methyl radical ([CH3]) + [CH2]CC(=O)N(C)C[N+](=O)[O-] | 89.9 |
| C-N | CCCC(=O)[N]C + [CH2][N+](=O)[O-] | 91.8 |
| C-N | CCCC(=O)[N]C[N+](=O)[O-] + methyl radical ([CH3]) | 92.1 |
| C-H | CCCC(=O)N(C)[CH][N+](=O)[O-] + hydrogen atom ([H]) | 93.8 |
| C-H | CC[CH]C(=O)N(C)C[N+](=O)[O-] + hydrogen atom ([H]) | 94.3 |
| C-N | CCC[C]=O + C[N]C[N+](=O)[O-] | 94.5 |
| C-H | [CH2]N(C[N+](=O)[O-])C(=O)CCC + hydrogen atom ([H]) | 95.0 |
| C-H | C[CH]CC(=O)N(C)C[N+](=O)[O-] + hydrogen atom ([H]) | 99.1 |
| C-H | [CH2]CCC(=O)N(C)C[N+](=O)[O-] + hydrogen atom ([H]) | 101.5 |

## C=NOC(=O)CCl

| bond | radicals formed | bond dissociation enthalpy (kcal/mol) |
| --- | --- | --- |
| N-O | C=[N] + [O]C(=O)CCl | 50.1 |
| C-O | C=N[O] + O=[C]CCl | 70.0 |
| C-Cl | [CH2]C(=O)ON=C + chlorine atom ([Cl]) | 76.2 |
| C-C | C=NO[C]=O + [CH2]Cl | 85.2 |
| C-H | C=NOC(=O)[CH]Cl + hydrogen atom ([H]) | 91.8 |
| C-H | [CH]=NOC(=O)CCl + hydrogen atom ([H]) | 105.2 |

## NCCNc1cccc(S)c1

| bond | radicals formed | bond dissociation enthalpy (kcal/mol) |
| --- | --- | --- |
| C-C | [CH2]N + [CH2]Nc1cccc(S)c1 | 75.7 |
| C-N | [CH2]CN + [NH]c1cccc(S)c1 | 76.0 |
| S-H | NCCNc1cccc([S])c1 + hydrogen atom ([H]) | 79.8 |
| C-S | NCCNc1c[c]ccc1 + sulfanyl radical ([SH]) | 87.8 |
| C-N | amino radical ([NH2]) + [CH2]CNc1cccc(S)c1 | 87.9 |
| N-H | NCC[N]c1cccc(S)c1 + hydrogen atom ([H]) | 90.0 |
| C-H | NC[CH]Nc1cccc(S)c1 + hydrogen atom ([H]) | 90.2 |
| C-H | N[CH]CNc1cccc(S)c1 + hydrogen atom ([H]) | 93.0 |
| N-H | [NH]CCNc1cccc(S)c1 + hydrogen atom ([H]) | 100.6 |
| C-N | [NH]CCN + Sc1c[c]ccc1 | 101.6 |
| C-H | NCCNc1c[c]cc(S)c1 + hydrogen atom ([H]) | 112.2 |
| C-H | NCCNc1[c]c(S)ccc1 + hydrogen atom ([H]) | 112.9 |
| C-H | NCCNc1[c]ccc(S)c1 + hydrogen atom ([H]) | 113.4 |
| C-H | NCCNc1cc[c]c(S)c1 + hydrogen atom ([H]) | 113.9 |

## C=COCC(=C)N

| bond | radicals formed | bond dissociation enthalpy (kcal/mol) |
| --- | --- | --- |
| C-O | C=C[O] + [CH2]C(=C)N | 53.6 |
| C-H | C=CO[CH]C(=C)N + hydrogen atom ([H]) | 88.6 |
| N-H | C=COCC(=C)[NH] + hydrogen atom ([H]) | 90.1 |
| C-C | [CH2]OC=C + C=[C]N | 97.7 |
| C-O | vinyl radical ([CH]=C) + C=C(N)C[O] | 100.1 |
| C-N | C=[C]COC=C + amino radical ([NH2]) | 103.6 |
| C-H | C=[C]OCC(=C)N + hydrogen atom ([H]) | 109.9 |
| C-H | [CH]=COCC(=C)N + hydrogen atom ([H]) | 112.9 |
| C-H | [CH]=C(N)COC=C + hydrogen atom ([H]) | 113.8 |